**Molecules in contact, calculated (isolated molecules, best geometry found, against the relaxed molecules far apart, machine-learned potential, ±0.4 kJ/mol)**

pair: energy gained on contact (kJ/mol); closest contact
- N[C@@](O)(Br)CBr with Cl: 16.9; H···H 2.53 Å
- O=CCCl with N: 17.5; H···N 2.76 Å

13
N[C@@](O)(Br)CBr and Cl, energy gained on contact 16.9 kJ/mol
N -1.178 0.014 0.695
C -0.204 0.709 -0.079
O -0.723 1.863 -0.579
Br 1.308 1.145 1.210
C 0.509 -0.036 -1.191
Br -0.779 -0.691 -2.492
H -0.775 -0.779 1.178
H -1.897 -0.326 0.064
H -1.321 2.214 0.091
H 1.189 0.621 -1.720
H 1.024 -0.907 -0.803
Cl 1.241 -2.528 1.768
H 1.605 -1.298 1.857

11
O=CCCl and N, energy gained on contact 17.5 kJ/mol
O -0.731 -1.560 0.826
C -0.995 -0.874 -0.124
C -0.092 -0.612 -1.301
Cl 1.520 -1.299 -1.104
H -1.972 -0.368 -0.217
H -0.546 -1.040 -2.194
H -0.002 0.464 -1.423
N 0.543 1.324 1.147
H -0.012 1.259 1.990
H 1.187 0.542 1.170
H 1.101 2.164 1.231